Geometry (calculated, gas phase, Å, at the energy minimum):

27
C11H14O2
H -0.0074 3.2035 0.4475
H -1.8930 1.6099 -0.0068
H -2.6238 -2.0346 -2.0956
C 0.2141 1.1493 2.1628
C -0.9028 0.6038 -1.6050
C -1.6381 -1.5778 -2.0997
C 0.1764 2.2730 -0.0901
H -0.5162 1.8739 2.5018
H 0.2702 0.1133 4.0390
H -0.8924 -2.6595 -0.3984
C 0.6560 0.1576 3.0303
H -0.5471 -3.4132 -1.9611
H 1.9436 -1.5445 3.2747
C -1.1304 1.8251 -0.7520
O -0.0103 0.4971 -2.4099
H -1.3510 -1.3364 -3.1204
H -1.5034 2.6133 -1.4082
O -1.8111 -0.3516 -1.3625
C 1.6490 0.2937 0.4397
C 0.7036 1.2299 0.8584
H 0.3670 -1.9904 -1.4458
C 2.0927 -0.7016 1.3049
H 0.9111 2.4763 -0.8681
C -0.6119 -2.4632 -1.4316
C 1.5971 -0.7732 2.6017
H 2.8275 -1.4188 0.9661
H 2.0305 0.3450 -0.5716

Structure: CCOC(=O)CCc1ccccc1

35
C17H18
C -0.7397 2.4809 0.5865
C -2.0998 -2.1526 -2.2387
C 0.1564 -1.6048 -1.5848
H -2.3596 2.6858 -0.8390
H -1.6330 1.0758 -0.8042
C 3.0760 0.4964 0.8601
C -1.1165 -3.1863 -0.2982
H 1.3833 -3.6920 0.7240
H -2.9357 -2.0270 -2.9121
C -1.4185 2.1439 -0.7410
H 2.8184 -2.0843 1.5886
H 3.9284 2.4602 0.7524
C 1.1906 -2.6616 0.4457
H -0.8304 -0.7806 -3.2965
C 1.7849 2.5201 0.6709
H 1.0723 -1.0550 -1.7524
H 1.7421 3.5991 0.5928
C -2.1957 -3.0242 -1.1598
C 1.9021 -0.2635 0.8594
H -1.1871 2.3970 2.7112
H -0.7799 2.4065 -1.5841
H -0.2359 -0.1843 0.8258
H -1.1920 -3.8682 0.5390
C 0.6744 0.3996 0.7954
C 3.0165 1.8795 0.7591
C 0.0652 -2.4654 -0.4863
C -1.6558 2.1448 1.7608
C 0.5987 1.7872 0.6946
H -0.5457 3.5564 0.6063
H -3.1071 -3.5802 -0.9902
H 4.0334 -0.0028 0.9328
H -1.8966 1.0814 1.7747
C -0.9169 -1.4500 -2.4519
H -2.5928 2.6962 1.6805
C 1.9958 -1.7278 0.9784

Structure: CC(C)c1cccc(/C=C\c2ccccc2)c1

18
C7H9ClO
H -2.1192 -0.1703 -0.6386
C -1.4275 0.5910 -0.2563
C 0.7684 1.6242 -0.7293
C 0.5498 -0.8461 -0.7676
C -0.6851 -0.8870 1.3958
H -1.8832 1.5718 -0.3623
H 1.5262 -0.9031 -1.2445
C -0.1217 0.5075 -1.0515
Cl 1.3110 -2.6689 1.0947
H -0.6014 -0.9757 2.4756
H -0.3697 0.5609 -2.1140
C 1.5058 2.5367 -0.4536
C 0.6719 -1.0402 0.7306
H -0.0754 -1.6446 -1.1734
H 1.3736 -0.3277 1.1574
H -1.3593 -1.6692 1.0252
O -1.2145 0.3954 1.1253
H 2.1503 3.3453 -0.2135

Structure: C#C[C@@H]1COC[C@@H](Cl)C1